Calculated positions (Å) and forces (meV/Å, ±9), a distorted molecule. Atoms in the order of the SMILES, hydrogens last

# FC(F)(F)[C@H]1CC[C@@H]1c1ccco1

Energy above the relaxed shape: 6844 meV

atom x y z Fx Fy Fz
F1 -3.179 -1.040 1.685 3061 -338 -1739
C2 -1.540 -1.222 1.205 -6716 -3298 4909
F3 -1.518 -2.080 0.274 -20 -2766 -444
F4 -1.192 -1.675 2.426 1089 292 -2021
C5 -1.197 -0.026 0.689 666 4273 4698
C6 -1.061 1.118 1.787 -6499 4120 -3114
C7 0.163 1.500 1.152 3494 4180 -2570
C8 0.253 0.102 0.619 3150 7 -3668
C9 0.886 -0.222 -0.678 -996 3185 -3581
C10 1.890 -0.928 -1.204 -2849 4040 -3374
C11 2.084 -0.757 -2.594 -7744 4643 2363
C12 0.980 0.049 -2.995 1395 1303 2362
O13 0.358 0.618 -1.920 394 -2898 2485
H14 -1.849 0.190 -0.059 -1168 947 -2478
H15 -2.055 2.084 1.789 2930 -3075 -49
H16 -0.924 0.930 2.758 65 -1724 3559
H17 1.005 1.907 1.861 -1415 -551 -1790
H18 -0.065 2.220 0.119 983 -1736 3141
H19 0.778 -0.578 1.214 415 -956 1833
H20 2.413 -1.601 -0.838 4585 -5768 4465
H21 2.537 -1.023 -3.382 4548 -3198 -4630
H22 0.602 0.574 -3.868 634 -679 -357

Bond to hydrogen, length, relaxed length, force on H away from its neighbour:
C5–H14 1.016 1.087 2777
C6–H15 1.386 1.086 -4244
C6–H16 0.998 1.089 3795
C7–H17 1.174 1.087 -2288
C7–H18 1.280 1.088 -3688
C8–H19 1.045 1.089 1874
C10–H20 0.928 1.075 8532
C11–H21 0.947 1.074 6926
C12–H22 1.087 1.073 -262